Distorted molecules: calculated positions (Å) and forces (eV/Å, ±0.009); atoms in the order of the SMILES, hydrogens last

C#C/N=C\C=C\C

Energy above the relaxed shape: 0.173 eV

atom,x (Å),y (Å),z (Å),Fx (eV/Å),Fy (eV/Å),Fz (eV/Å)
C1,-1.637,2.164,-2.289,1.970,-0.031,1.986
C2,-0.713,2.178,-1.458,-2.348,0.024,-2.488
N3,0.360,2.362,-0.700,0.630,-0.982,1.143
C4,0.776,1.365,0.051,-0.525,1.151,-0.791
C5,0.179,0.042,0.112,0.678,0.078,0.472
C6,0.696,-0.894,0.931,0.855,0.242,0.885
C7,0.161,-2.279,1.108,0.700,0.104,-1.664
H8,-2.488,2.067,-2.912,-0.036,0.019,-0.064
H9,1.627,1.625,0.672,0.016,-0.357,0.022
H10,-0.674,-0.157,-0.517,-0.101,-0.045,-0.057
H11,1.587,-0.633,1.582,-1.097,-0.178,-0.916
H12,-0.104,-2.453,2.114,-0.485,-0.180,1.121
H13,0.952,-3.014,0.864,-0.408,0.297,0.030
H14,-0.689,-2.429,0.432,0.153,-0.144,0.322

N=C(CC(N)=O)OCC(F)F

Energy above the relaxed shape: 1.457 eV

atom,x (Å),y (Å),z (Å),Fx (eV/Å),Fy (eV/Å),Fz (eV/Å)
N1,0.065,1.407,0.434,-1.594,6.365,0.126
C2,0.293,0.251,0.355,2.263,-6.869,0.765
C3,-0.155,-0.944,1.289,-2.964,1.171,-3.728
C4,-1.477,-0.623,1.947,-2.711,-0.860,0.106
N5,-2.496,-1.633,1.894,8.363,-0.776,-3.729
O6,-1.759,0.458,2.445,0.675,-0.545,-0.165
O7,1.250,-0.260,-0.449,0.820,-0.817,-1.492
C8,1.957,0.600,-1.416,-4.985,3.139,2.775
C9,0.951,1.006,-2.564,0.945,0.681,2.119
F10,1.684,1.862,-3.324,-0.369,0.174,-0.421
F11,0.656,-0.062,-3.276,-0.320,-1.080,-1.017
H12,-0.602,1.588,1.164,-0.389,0.313,0.289
H13,0.548,-1.085,1.986,2.745,-0.427,2.619
H14,-0.209,-1.838,0.648,-0.043,0.291,0.364
H15,-3.274,-1.434,2.333,-4.807,0.642,2.442
H16,-2.192,-2.518,1.415,-1.334,1.425,1.188
H17,2.764,0.073,-1.743,2.064,-1.303,-0.982
H18,2.167,1.555,-0.828,0.232,-1.179,-1.089
H19,-0.023,1.483,-2.238,1.407,-0.346,-0.171

CC(=O)[C@@H]1C[C@@H]1c1ccc(C#N)cc1

Energy above the relaxed shape: 5.224 eV

atom,x (Å),y (Å),z (Å),Fx (eV/Å),Fy (eV/Å),Fz (eV/Å)
C1,-0.700,1.228,-2.819,2.894,6.392,-3.376
C2,-0.093,1.755,-1.501,-27.893,-1.856,-4.777
O3,0.909,1.756,-1.315,28.836,0.779,4.877
C4,-1.096,1.980,-0.421,-3.170,-1.448,0.179
C5,-0.719,2.380,0.920,2.463,-3.653,-2.062
C6,-1.124,0.813,0.748,-0.506,5.729,0.046
C7,-0.202,-0.238,0.918,0.490,-2.255,-1.299
C8,-0.727,-1.513,0.844,0.676,-2.686,0.582
C9,-0.005,-2.740,0.915,-0.139,3.145,-0.700
C10,1.349,-2.570,0.889,3.522,-1.724,1.082
C11,2.244,-3.748,1.086,2.399,-4.396,-0.237
N12,2.934,-4.760,1.165,-3.447,5.196,-0.283
C13,2.002,-1.355,0.901,-8.816,1.811,-0.789
C14,1.150,-0.185,0.881,3.466,0.272,0.802
H15,-1.221,0.386,-2.822,-2.198,-3.666,0.474
H16,0.280,1.126,-3.488,-2.316,0.054,1.020
H17,-1.417,2.100,-3.341,1.880,-2.235,1.341
H18,-2.147,2.165,-0.748,1.009,-0.012,0.210
H19,-1.384,2.943,1.390,-2.408,2.316,2.309
H20,0.325,2.619,0.948,0.351,0.059,0.616
H21,-2.095,0.724,1.211,-0.149,-0.430,-0.442
H22,-1.749,-1.537,0.781,-2.492,-0.458,-0.131
H23,-0.287,-3.745,0.855,-1.439,-0.929,0.088
H24,2.921,-1.191,1.053,6.900,0.590,0.742
H25,1.611,0.807,0.987,0.087,-0.596,-0.272

N#Cc1ccc(CC(=O)C(=O)CCCl)cc1

Energy above the relaxed shape: 0.514 eV

atom,x (Å),y (Å),z (Å),Fx (eV/Å),Fy (eV/Å),Fz (eV/Å)
N1,-2.825,-2.791,-3.607,-2.725,-2.265,-5.115
C2,-2.349,-2.348,-2.706,3.404,2.353,6.122
C3,-1.681,-1.914,-1.467,-0.131,-0.053,-0.640
C4,-2.350,-1.025,-0.609,-0.550,-1.062,-2.032
C5,-1.741,-0.612,0.517,-0.927,1.923,2.151
C6,-0.489,-1.046,0.853,2.048,-0.343,0.894
C7,0.302,-0.520,2.051,-2.530,-0.311,1.629
C8,1.229,0.531,1.631,-0.517,1.331,-0.654
O9,2.408,0.381,1.527,1.706,-0.261,-0.038
C10,0.625,1.921,1.244,1.128,-1.550,-0.284
O11,-0.441,2.198,1.686,-1.661,0.814,0.625
C12,1.435,2.778,0.330,-0.151,-0.094,-1.069
C13,1.760,2.079,-1.005,0.724,-0.688,0.280
Cl14,0.280,1.461,-1.793,-0.039,0.203,-0.046
C15,0.192,-1.955,0.056,0.086,-0.255,-1.375
C16,-0.388,-2.370,-1.148,-0.692,-0.165,0.071
H17,-3.337,-0.702,-0.899,-0.068,0.142,0.146
H18,-2.266,0.122,1.179,0.623,-0.738,-0.623
H19,0.842,-1.325,2.559,-0.024,0.213,-0.277
H20,-0.445,-0.076,2.791,0.983,-0.485,-0.874
H21,2.376,3.006,0.806,0.342,0.240,0.181
H22,0.858,3.676,0.109,0.123,0.053,0.231
H23,2.392,1.171,-0.865,-0.396,0.900,0.020
H24,2.272,2.770,-1.692,-0.365,-0.294,0.268
H25,1.216,-2.279,0.259,-0.435,0.162,0.247
H26,0.093,-3.084,-1.811,0.044,0.233,0.157

CC(=O)NCC(=N)C(=O)O

Energy above the relaxed shape: 2.023 eV

atom,x (Å),y (Å),z (Å),Fx (eV/Å),Fy (eV/Å),Fz (eV/Å)
C1,-1.539,1.498,1.855,0.015,-0.002,-0.007
C2,-1.344,0.562,0.691,-0.064,-0.127,0.072
O3,-1.961,-0.484,0.579,-0.013,0.074,-0.031
N4,-0.455,0.966,-0.259,-0.328,0.585,0.191
C5,-0.150,0.076,-1.358,-1.761,3.900,-1.584
C6,0.827,-0.782,-0.943,-1.430,-13.481,2.941
N7,0.463,-2.231,-0.640,2.023,5.655,-1.109
C8,2.197,-0.621,-0.612,1.169,1.522,-0.112
O9,2.584,0.510,-0.759,1.356,1.069,0.154
O10,2.968,-1.611,-0.179,-0.543,0.054,-0.149
H11,-1.473,0.925,2.775,0.004,-0.004,-0.005
H12,-0.814,2.308,1.874,0.000,0.005,-0.001
H13,-2.541,1.919,1.793,0.013,-0.005,-0.004
H14,0.182,1.717,-0.065,-0.018,0.018,-0.011
H15,-1.078,-0.355,-1.725,0.293,-0.310,0.127
H16,0.331,0.651,-2.146,-0.459,0.593,-0.328
H17,-0.528,-2.411,-0.792,-0.155,0.466,-0.115
H18,2.393,-2.396,-0.134,-0.103,-0.008,-0.030

C/C(=C/[S@@](C)=O)CCO

Energy above the relaxed shape: 9.441 eV

atom,x (Å),y (Å),z (Å),Fx (eV/Å),Fy (eV/Å),Fz (eV/Å)
C1,-1.668,-0.887,1.309,-1.303,10.991,2.495
C2,-0.797,0.134,0.264,-12.142,-17.420,-3.406
C3,0.003,0.939,0.502,5.135,9.699,10.695
S4,0.731,1.882,-0.570,6.119,-0.751,-3.602
C5,2.043,2.385,0.551,-8.225,14.064,-7.263
O6,1.590,0.764,-1.338,-1.578,2.142,-0.038
C7,-0.959,-0.819,-1.180,-6.819,8.008,2.809
C8,-0.181,-1.933,-1.179,-3.191,-6.156,3.380
O9,0.998,-1.888,-0.682,8.442,3.536,0.854
H10,-1.385,-1.773,1.346,2.663,-8.058,-0.999
H11,-1.312,-0.601,2.453,-1.290,0.004,-2.530
H12,-2.813,-0.817,1.211,1.943,0.191,0.034
H13,-0.105,1.338,1.810,0.802,-0.742,-3.742
H14,2.319,1.714,0.995,6.024,-12.850,7.842
H15,1.498,3.071,1.202,-0.161,-0.144,0.711
H16,2.588,3.119,0.057,2.005,0.247,-1.142
H17,-2.271,-0.980,-1.103,4.092,0.201,-0.926
H18,-0.682,-0.057,-1.876,-0.228,0.070,-1.274
H19,-0.233,-2.383,-2.093,-0.250,-1.517,-2.841
H20,-0.685,-2.689,-0.374,0.352,1.005,-2.134
H21,1.585,-1.037,-1.025,-2.392,-2.523,1.076

O=[N+]([O-])[C@@H]1CO[C@H](OP(=O)(O)O)C1

Energy above the relaxed shape: 0.383 eV

atom,x (Å),y (Å),z (Å),Fx (eV/Å),Fy (eV/Å),Fz (eV/Å)
O1,1.322,-1.695,-0.363,1.784,-1.554,-8.497
N2,1.092,-1.478,0.719,-1.434,1.744,7.177
O3,0.770,-2.316,1.538,-0.298,-0.391,0.975
C4,1.262,-0.056,1.223,-0.066,0.172,0.359
C5,0.129,0.320,2.185,0.069,0.020,0.049
O6,-0.669,1.289,1.496,-0.031,0.038,-0.025
C7,-0.353,1.242,0.151,0.025,0.037,0.037
O8,-1.066,0.119,-0.411,0.006,-0.047,-0.059
P9,-1.138,-0.068,-1.991,-0.088,0.125,0.046
O10,-0.229,0.806,-2.710,0.019,-0.018,-0.018
O11,-0.995,-1.626,-2.147,0.086,-0.075,0.028
O12,-2.643,0.148,-2.391,0.044,-0.027,0.001
C13,1.138,0.965,0.108,-0.019,-0.047,0.034
H14,2.236,-0.081,1.705,-0.014,0.014,0.003
H15,-0.467,-0.548,2.454,0.018,-0.006,-0.015
H16,0.514,0.790,3.087,-0.026,0.003,-0.009
H17,-0.677,2.160,-0.327,-0.006,-0.005,0.001
H18,-0.166,-1.958,-1.775,-0.073,-0.004,-0.055
H19,-3.242,-0.491,-1.998,-0.008,0.003,0.000
H20,1.668,1.871,0.399,0.006,0.000,-0.021
H21,1.496,0.626,-0.857,0.005,0.016,-0.011

NC[C@@H]1C(=O)N[C@@H]1c1cccs1

Energy above the relaxed shape: 8.823 eV

atom,x (Å),y (Å),z (Å),Fx (eV/Å),Fy (eV/Å),Fz (eV/Å)
N1,-0.889,-1.691,1.400,-0.184,-2.573,2.956
C2,-0.007,-1.930,0.375,3.239,-2.999,-4.400
C3,-0.522,-1.357,-1.169,-9.424,0.205,11.852
C4,0.298,-1.453,-2.122,13.423,-3.323,-14.515
O5,0.993,-2.287,-2.895,-3.879,2.476,4.056
N6,0.543,-0.075,-2.262,1.619,-1.826,-1.817
C7,-0.404,0.231,-1.418,-5.072,1.787,7.758
C8,0.189,1.051,0.033,-8.918,-5.482,-9.786
C9,-0.578,1.872,0.686,-7.750,-1.133,1.257
C10,0.128,2.359,1.683,0.010,5.594,4.001
C11,1.436,2.185,1.314,3.272,8.880,13.338
S12,1.659,1.299,0.154,10.286,-5.020,-6.354
H13,-0.847,-0.711,1.523,-0.198,1.016,1.543
H14,-0.570,-2.379,2.274,-1.246,3.139,-2.705
H15,1.105,-1.610,0.479,-1.701,-0.022,-0.088
H16,0.089,-3.102,0.233,-0.227,2.241,-0.076
H17,-1.574,-1.793,-1.222,1.433,0.448,-0.274
H18,0.918,0.593,-2.846,1.508,0.658,-2.008
H19,-1.459,0.679,-1.716,2.251,-0.470,0.381
H20,-1.716,1.839,0.732,1.619,0.111,-0.609
H21,-0.361,3.142,2.444,1.747,-2.030,-1.450
H22,2.249,2.682,2.153,-1.808,-1.677,-3.061